Conformers, calculated (gas phase, atoms numbered as in the SMILES, hydrogens last, ±0.1 kcal/mol)

**C[C@H]1C[C@@H](NO)N(C)C[C@H]1B(O)O**

{"conformer": "1", "shape": "C3-C4-N5-O6 -61°; C4-N5-O6-H22 -125°; C9-C10-B11-O12 -150°; C10-B11-O12-H29 180°; C10-B11-O13-H30 0°; C1 on C2 equatorial; N5 on C4 equatorial; C8 on N7 equatorial; B11 on C10 axial; hydrogen bond O13-H···N7 1.91 Å", "energy_above_the_lowest_kcal_per_mol": 0.00}
{"conformer": "2", "shape": "C3-C4-N5-O6 -161°; C4-N5-O6-H22 124°; C9-C10-B11-O12 -149°; C10-B11-O12-H29 0°; C10-B11-O13-H30 0°; C1 on C2 equatorial; N5 on C4 equatorial; C8 on N7 equatorial; B11 on C10 axial; hydrogen bond O13-H···N7 1.91 Å", "energy_above_the_lowest_kcal_per_mol": 2.41}
{"conformer": "3", "shape": "C3-C4-N5-O6 -69°; C4-N5-O6-H22 122°; C9-C10-B11-O12 -148°; C10-B11-O12-H29 0°; C10-B11-O13-H30 0°; C1 on C2 equatorial; N5 on C4 equatorial; C8 on N7 equatorial; B11 on C10 axial; hydrogen bond O13-H···N7 1.94 Å", "energy_above_the_lowest_kcal_per_mol": 4.53}
{"conformer": "4", "shape": "C3-C4-N5-O6 -141°; C4-N5-O6-H22 -128°; C9-C10-B11-O12 123°; C10-B11-O12-H29 -179°; C10-B11-O13-H30 1°; C1 on C2 equatorial; N5 on C4 equatorial; C8 on N7 equatorial; B11 on C10 axial", "energy_above_the_lowest_kcal_per_mol": 7.25}

**FC(F)(F)[C@H]1CCC[C@H]2CCC[C@]21SCc1ccccn1**

{"conformer": "1", "shape": "F1-C2-C5-C6 171°; C12-C13-S14-C15 170°; C13-S14-C15-C16 61°; S14-C15-C16-C17 69°; C2 on C5 equatorial; C10 on C9 equatorial; C12 on C13 axial; S14 on C13 equatorial", "energy_above_the_lowest_kcal_per_mol": 0.00}
{"conformer": "2", "shape": "F1-C2-C5-C6 -61°; C12-C13-S14-C15 28°; C13-S14-C15-C16 -81°; S14-C15-C16-C17 -51°; C2 on C5 equatorial; C10 on C9 equatorial; C12 on C13 axial; S14 on C13 equatorial", "energy_above_the_lowest_kcal_per_mol": 1.16}
{"conformer": "3", "shape": "F1-C2-C5-C6 -65°; C12-C13-S14-C15 32°; C13-S14-C15-C16 168°; S14-C15-C16-C17 -76°; C2 on C5 equatorial; C10 on C9 equatorial; C12 on C13 axial; S14 on C13 equatorial", "energy_above_the_lowest_kcal_per_mol": 2.45}
{"conformer": "4", "shape": "F1-C2-C5-C6 55°; C12-C13-S14-C15 172°; C13-S14-C15-C16 63°; S14-C15-C16-C17 -118°; C2 on C5 equatorial; C10 on C9 equatorial; C12 on C13 axial; S14 on C13 equatorial", "energy_above_the_lowest_kcal_per_mol": 2.60}